Calculated geometry and vibrations of CC(C)/C=C\Br, C5H9Br (gas phase, Å, at the energy minimum)

15
CC(C)/C=C\Br
H 1.42 1.69 -0.33
H 0.26 2.25 0.88
H -0.83 0.74 -0.78
H -1.67 0.78 1.57
H -1.89 -0.82 0.84
C 0.78 1.37 0.49
H 1.15 -1.39 0.20
H 1.00 -2.28 -2.01
Br -0.62 -0.72 -3.12
C 0.50 -0.88 -0.50
C 0.44 -1.41 -1.72
H -0.57 -0.54 1.99
H 1.41 0.98 1.28
C -1.15 -0.09 1.17
C -0.23 0.32 0.03

Harmonic vibrations (cm^-1): 20, 132, 221, 232, 251, 337, 378, 503, 559, 666, 731, 859, 934, 950, 954, 978, 1129, 1138, 1198, 1251, 1314, 1353, 1377, 1402, 1421, 1494, 1497, 1509, 1516, 1675, 3030, 3031, 3069, 3103, 3110, 3119, 3121, 3128, 3229
Zero-point energy: 3.467 eV
Entropy at 298.15 K (vibrations below 60 cm^-1 counted as 60): 366.0 J/(mol K)
Rotational constants (GHz): 4.817, 0.980, 0.974